## Conformers, computed (isolated molecules, atoms numbered as in the SMILES, hydrogens last, from a machine-learned potential, ±0.004 eV)

### NC[C@@H]1CN(N)CCO1

conformer: shape | ΔE (eV)
- 1: H10-N1-C2-C3 63°; N1-C2-C3-C4 -180°; C4-N5-N6-H17 -39°; C2 on C3 equatorial; N6 on N5 equatorial | 0.000
- 2: H10-N1-C2-C3 178°; N1-C2-C3-C4 61°; C4-N5-N6-H17 164°; C2 on C3 equatorial; N6 on N5 equatorial | 0.022
- 3: H10-N1-C2-C3 62°; N1-C2-C3-C4 -66°; C4-N5-N6-H17 163°; C2 on C3 equatorial; N6 on N5 equatorial | 0.057
- 4: H10-N1-C2-C3 63°; N1-C2-C3-C4 -180°; C4-N5-N6-H17 66°; C2 on C3 equatorial; N6 on N5 equatorial | 0.108
- 5: H10-N1-C2-C3 -59°; N1-C2-C3-C4 -176°; C4-N5-N6-H17 68°; C2 on C3 equatorial; N6 on N5 equatorial | 0.108

### NC[C@@H]1CN(S)CCO1

- 1: H10-N1-C2-C3 63°; N1-C2-C3-C4 -180°; C4-N5-S6-H17 -64°; C2 on C3 equatorial; S6 on N5 equatorial | 0.000
- 2: H10-N1-C2-C3 -177°; N1-C2-C3-C4 -175°; C4-N5-S6-H17 -64°; C2 on C3 equatorial; S6 on N5 equatorial | 0.000
- 3: H10-N1-C2-C3 -67°; N1-C2-C3-C4 65°; C4-N5-S6-H17 -64°; C2 on C3 equatorial; S6 on N5 equatorial | 0.034
- 4: H10-N1-C2-C3 -56°; N1-C2-C3-C4 -66°; C4-N5-S6-H17 -64°; C2 on C3 equatorial; S6 on N5 equatorial | 0.058
- 5: H10-N1-C2-C3 -178°; N1-C2-C3-C4 -176°; C4-N5-S6-H17 117°; C2 on C3 equatorial; S6 on N5 equatorial | 0.110

### NCN1CCO[C@@H](Br)C1

- 1: H10-N1-C2-N3 -172°; N1-C2-N3-C4 -172°; C2 on N3 equatorial; Br8 on C7 axial | 0.000
- 2: H10-N1-C2-N3 62°; N1-C2-N3-C4 64°; C2 on N3 equatorial; Br8 on C7 axial | 0.009
- 3: H10-N1-C2-N3 -143°; N1-C2-N3-C4 62°; C2 on N3 equatorial; Br8 on C7 axial | 0.033
- 4: H10-N1-C2-N3 -49°; N1-C2-N3-C4 169°; C2 on N3 equatorial; Br8 on C7 equatorial | 0.095
- 5: H10-N1-C2-N3 -72°; N1-C2-N3-C4 70°; C2 on N3 equatorial; Br8 on C7 equatorial | 0.096

### NCN1CCO[C@@H](C(F)(F)F)C1

- 1: H13-N1-C2-N3 -49°; N1-C2-N3-C4 170°; O6-C7-C8-F9 -60°; C2 on N3 equatorial; C8 on C7 equatorial | 0.000
- 2: H13-N1-C2-N3 -71°; N1-C2-N3-C4 69°; O6-C7-C8-F9 62°; C2 on N3 equatorial; C8 on C7 equatorial | 0.003
- 3: H13-N1-C2-N3 72°; N1-C2-N3-C4 67°; O6-C7-C8-F9 -179°; C2 on N3 equatorial; C8 on C7 equatorial | 0.006
- 4: H13-N1-C2-N3 48°; N1-C2-N3-C4 -169°; O6-C7-C8-F9 66°; C2 on N3 equatorial; C8 on C7 axial | 0.096
- 5: H13-N1-C2-N3 61°; N1-C2-N3-C4 62°; O6-C7-C8-F9 -54°; C2 on N3 equatorial; C8 on C7 axial | 0.119